Conformers, computed (gas phase, atoms numbered as in the SMILES, hydrogens last, ±0.1 kcal/mol):

O=C(Nc1cncc2ccccc12)c1ncnc2c1CCN2:

| conformer | shape | ΔE (kcal/mol) |
| --- | --- | --- |
| 1 | O1-C2-N3-C4 0°; C2-N3-C4-C5 0°; O1-C2-C14-N15 178°; hydrogen bond N3-H···N15 2.07 Å | 0.00 |
| 2 | O1-C2-N3-C4 8°; C2-N3-C4-C5 120°; O1-C2-C14-N15 -179°; hydrogen bond N3-H···N15 2.13 Å | 1.51 |
| 3 | O1-C2-N3-C4 9°; C2-N3-C4-C5 120°; O1-C2-C14-N15 -176°; hydrogen bond N3-H···N15 2.13 Å | 1.51 |

O=C(O)CN[C@@H](B(O)O)C(=O)O:

| conformer | shape | ΔE (kcal/mol) |
| --- | --- | --- |
| 1 | O1-C2-O3-H13 -1°; O1-C2-C4-N5 -7°; C2-C4-N5-C6 -65°; C4-N5-C6-B7 154°; N5-C6-B7-O8 -20°; hydrogen bond N5-H···O8 2.25 Å; hydrogen bond O9-H···O11 1.95 Å | 0.00 |
| 2 | O1-C2-O3-H13 1°; O1-C2-C4-N5 16°; C2-C4-N5-C6 -162°; C4-N5-C6-B7 160°; N5-C6-B7-O8 161° | 2.51 |
| 3 | O1-C2-O3-H13 -1°; O1-C2-C4-N5 -12°; C2-C4-N5-C6 -67°; C4-N5-C6-B7 177°; N5-C6-B7-O8 6°; hydrogen bond O8-H···N5 2.27 Å | 3.89 |